Conformers, calculated (isolated molecules, atoms numbered as in the SMILES, hydrogens last, ±0.4 kJ/mol)

c1ncc(Oc2ncc3c(n2)CCC3)nn1:

| conformer | shape | ΔE (kJ/mol) |
| --- | --- | --- |
| 1 | C3-C4-O5-C6 136°; C4-O5-C6-N7 -34° | 0.00 |
| 2 | C3-C4-O5-C6 -135°; C4-O5-C6-N7 33° | 0.08 |
| 3 | C3-C4-O5-C6 136°; C4-O5-C6-N7 150° | 0.13 |
| 4 | C3-C4-O5-C6 65°; C4-O5-C6-N7 5° | 0.21 |
| 5 | C3-C4-O5-C6 -65°; C4-O5-C6-N7 174° | 1.21 |

C=CC[C@@H](C=C)O/C=C/c1ccc(C#N)cc1:

| conformer | shape | ΔE (kJ/mol) |
| --- | --- | --- |
| 1 | C1-C2-C3-C4 -117°; C2-C3-C4-C5 174°; C3-C4-C5-C6 112°; C3-C4-O7-C8 156°; C4-O7-C8-C9 8° | 0.00 |
| 2 | C1-C2-C3-C4 118°; C2-C3-C4-C5 -59°; C3-C4-C5-C6 -105°; C3-C4-O7-C8 162°; C4-O7-C8-C9 3° | 1.55 |
| 3 | C1-C2-C3-C4 120°; C2-C3-C4-C5 -60°; C3-C4-C5-C6 -120°; C3-C4-O7-C8 168°; C4-O7-C8-C9 -175° | 2.45 |
| 4 | C1-C2-C3-C4 0°; C2-C3-C4-C5 169°; C3-C4-C5-C6 112°; C3-C4-O7-C8 155°; C4-O7-C8-C9 7° | 4.07 |
| 5 | C1-C2-C3-C4 -116°; C2-C3-C4-C5 72°; C3-C4-C5-C6 125°; C3-C4-O7-C8 81°; C4-O7-C8-C9 -2° | 4.30 |